Proton affinities (calculated, isolated molecules, 298.15 K, from a machine-learned potential, ±2 kJ/mol)

**CCC1CC(C(N)=O)CO1**

| ion formed | atom | proton affinity (kJ/mol) |
| --- | --- | --- |
| CCC1CC(C(N)=[OH+])CO1 | O | 913 |

**CCC1CC(C)CO1**

| ion formed | atom | proton affinity (kJ/mol) |
| --- | --- | --- |
| CCC1CC(C)C[OH+]1 | O | 851 |

**CCC1CC(Cl)CO1**

| ion formed | atom | proton affinity (kJ/mol) |
| --- | --- | --- |
| CCC1CC(Cl)C[OH+]1 | O | 824 |

**CCC1CC(NC(C)=O)CO1**

| ion formed | atom | proton affinity (kJ/mol) |
| --- | --- | --- |
| CCC1CC(NC(C)=[OH+])CO1 | O | 939 |

**CCC1CC(OC(C)=O)CO1**

| ion formed | atom | proton affinity (kJ/mol) |
| --- | --- | --- |
| CCC1CC(OC(C)=O)C[OH+]1 | O | 884 |
| CCC1CC(OC(C)=[OH+])CO1 | O | 832 |
| CCC1CC([OH+]C(C)=O)CO1 | O | 772 |

**CCC1CC(S(C)(=O)=O)CO1**

| ion formed | atom | proton affinity (kJ/mol) |
| --- | --- | --- |
| CCC1CC(S(C)(=O)=O)C[OH+]1 | O | 854 |
| CCC1CC(S(C)(=O)=[OH+])CO1 | O | 849 |

**CCC1CC(S)CO1**

| ion formed | atom | proton affinity (kJ/mol) |
| --- | --- | --- |
| CCC1CC(S)C[OH+]1 | O | 830 |
| CCC1CC([SH2+])CO1 | S | 812 |

**CCC1CC([N+](=O)[O-])CO1**

| ion formed | atom | proton affinity (kJ/mol) |
| --- | --- | --- |
| CCC1CC([N+](=O)[O-])C[OH+]1 | O | 819 |